Reaction energies, calculated (isolated molecules, 298.15 K, ±3 kJ/mol):

reaction: ΔH (kJ/mol) | ΔG (kJ/mol)
O=C(O)c1cccc(O)c1 + O[N+](=O)[O-] → O=C(O)c1cc(O)cc([N+](=O)[O-])c1 + O: -120.1 | -114.2
O=C(O)c1cccc(O)c1 → Oc1ccccc1 + O=C=O: -15.9 | -60.5
NCC1(N)CCOC1 + C → CC1(N)CCOC1 + CN: 22.7 | 13.2
NCC1(N)CCOC1 + ClCl → NCC1(N)CCOC1Cl + Cl: -147.8 | -144.6